# Tautomeric equilibria (computed, gas phase, 298.15 K, machine-learned potential, ±0.7 kcal/mol)

| tautomer A | tautomer B | ΔH (A to B) (kcal/mol) | ΔG (A to B) (kcal/mol) | B at equilibrium (%) |
| --- | --- | --- | --- | --- |
| C=C(O)Oc1cc(OC)cc(C(C)(C)C)c1 | COc1cc(OC(C)=O)cc(C(C)(C)C)c1 | -24.3 | -24.8 | >99 |